**Electron affinities of radicals (computed, isolated molecules, 298.15 K, ±0.6 kcal/mol)**

radical: anion | electron affinity (kcal/mol)
[C]#CCOCC(C)(C)C: [C-]#CCOCC(C)(C)C | 73.2
[CH2]C(=O)OC=CCC: [CH2-]C(=O)OC=CCC | 48.5
[C]#CCC(C=C)SC=CCc1ccccc1: [C-]#CCC(C=C)SC=CCc1ccccc1 | 74.9
[NH]Cc1cc(F)n[nH]1: [NH-]Cc1cc(F)n[nH]1 | 37.6
NCC1=CC(F)=N[N]1: NCc1cc(F)n[n-]1 | 71.7
COC(=O)N1CC[C](C(=O)O)CC1=O: COC(=O)N1CC[C-](C(=O)O)CC1=O | 48.5
COC(=O)N1CCC(C([O])=O)CC1=O: COC(=O)N1CCC(C(=O)[O-])CC1=O | 90.3
COC(=O)N1CCC(C(=O)O)[CH]C1=O: COC(=O)N1CCC(C(=O)O)[CH-]C1=O | 51.3
O=Cc1ccc2c(c1)[N]C=C2Br: O=Cc1ccc2c(Br)c[n-]c2c1 | 73.6
O=C[CH]C(=O)c1ccnnc1: O=C[CH-]C(=O)c1ccnnc1 | 81.2
COC(=O)[CH]Oc1cccc(C(C)(C)C)c1: COC(=O)[CH-]Oc1cccc(C(C)(C)C)c1 | 39.0
CC1CCC(=O)[C](C(=O)O)C1: CC1CCC(=O)[C-](C(=O)O)C1 | 69.6
CC1CCC(=O)C(C([O])=O)C1: CC1CCC(=O)C(C(=O)[O-])C1 | 89.4
[CH2]C(=O)Nc1cccc(NC(=O)CC(=O)O)c1: [CH2-]C(=O)Nc1cccc(NC(=O)CC(=O)O)c1 | 50.4
CC(=O)[N]c1cccc(NC(=O)CC(=O)O)c1: CC(=O)[N-]c1cccc(NC(=O)CC(=O)O)c1 | 68.3
CC(=O)Nc1cccc([N]C(=O)CC(=O)O)c1: CC(=O)Nc1cccc([N-]C(=O)CC(=O)O)c1 | 83.6
CC(=O)Nc1cccc(NC(=O)[CH]C(=O)O)c1: CC(=O)Nc1cccc(NC(=O)[CH-]C(=O)O)c1 | 74.9
CC(=O)Nc1cccc(NC(=O)CC([O])=O)c1: CC(=O)Nc1cccc(NC(=O)CC(=O)[O-])c1 | 102.7